Computed electron affinities of radicals (gas phase, 298.15 K, from a machine-learned potential, ±2 kJ/mol)

radical          anion             electron affinity (kJ/mol)
COc1cc(C[O])on1  COc1cc(C[O-])on1  237